Distorted molecules, calculated positions (Å) and forces (kJ/mol/Å, ±0.9). Atoms in the order of the SMILES, hydrogens last

# O=C(O)/C=C\OP(=O)(O)O

Energy above the relaxed shape: 742.7 kJ/mol

atom,x (Å),y (Å),z (Å),Fx (kJ/mol/Å),Fy (kJ/mol/Å),Fz (kJ/mol/Å)
O1,0.244,-1.834,0.343,397.2,-110.9,-629.6
C2,1.095,-1.730,-0.928,-1144.4,1266.7,859.9
O3,1.912,-2.493,-1.208,608.1,-678.4,-308.6
C4,1.030,-0.263,-1.521,-791.2,-405.8,1642.6
C5,0.674,0.777,-0.730,138.1,293.2,-344.3
O6,0.444,0.817,0.595,-81.9,185.8,-46.3
P7,-1.126,1.334,0.929,-368.1,-244.0,-325.7
O8,-1.999,2.191,-0.008,359.1,-64.9,284.0
O9,-1.720,-0.099,0.753,39.1,-181.5,21.4
O10,-1.214,1.469,2.495,61.5,603.4,38.4
H11,1.499,-3.231,-0.774,69.9,-238.2,91.8
H12,1.467,-0.234,-2.240,801.7,164.2,-1489.2
H13,0.747,1.887,-1.414,-37.6,-298.2,246.5
H14,-1.087,-0.924,0.687,-60.1,178.6,-6.1
H15,-1.242,2.607,2.658,8.5,-469.9,-34.7

# C#CC[C@H]1COC(=O)[C@@H]1CN

Energy above the relaxed shape: 78.9 kJ/mol

atom,x (Å),y (Å),z (Å),Fx (kJ/mol/Å),Fy (kJ/mol/Å),Fz (kJ/mol/Å)
C1,3.291,-2.133,0.357,416.4,-154.3,-101.3
C2,2.216,-1.743,0.607,-447.0,176.3,132.5
C3,0.841,-1.204,0.944,96.6,-212.6,-241.8
C4,0.342,-0.291,-0.169,-40.0,83.5,234.6
C5,0.257,-0.917,-1.469,51.1,-67.8,-356.9
O6,-0.755,-0.171,-2.232,-0.4,-17.4,58.7
C7,-1.605,0.486,-1.360,583.9,-383.4,208.5
O8,-2.454,1.150,-1.698,-490.1,363.8,-187.6
C9,-1.092,0.188,0.073,-37.7,-68.8,-45.9
C10,-1.225,1.380,0.979,-348.9,26.2,83.2
N11,-0.613,2.547,0.446,128.5,108.1,12.6
H12,4.286,-2.503,0.128,-80.5,30.0,16.8
H13,0.850,-0.788,1.891,10.0,118.0,167.9
H14,0.164,-2.068,1.008,11.6,9.1,-4.5
H15,0.962,0.590,-0.192,27.1,36.9,-17.1
H16,1.187,-0.877,-2.120,-98.9,1.8,97.5
H17,-0.056,-1.966,-1.448,-6.0,9.6,19.7
H18,-1.739,-0.665,0.413,53.0,63.0,1.3
H19,-2.390,1.553,1.129,188.0,-45.3,-16.6
H20,-0.857,1.175,1.984,24.5,-7.0,-12.4
H21,-1.112,2.956,-0.311,-53.8,-21.6,-79.8
H22,-0.556,3.324,1.095,12.5,-48.5,30.5